Calculated dissociation curves of CN(C)/C=N/N and benzonitrile, N#Cc1ccccc1, C···C (isolated molecules, molecules kept rigid in the shapes that they have in contact, zero with the same shapes far apart, ±0.1 kcal/mol):

| distance (Å) | interaction energy (kcal/mol) |
| --- | --- |
| 2.97 | -4.6 |
| 3.17 | -6.8 |
| 3.37 | -7.4 |
| 3.57 | -7.0 |
| 3.77 | -6.3 |
| 4.07 | -5.1 |
| 4.37 | -4.0 |
| 4.87 | -2.6 |
| 5.37 | -1.8 |
| 6.37 | -0.9 |
| 7.37 | -0.5 |
| 9.37 | -0.2 |